Computed bonds broken and formed (isolated molecules, 298.15 K, bond dissociation enthalpies in kJ/mol, from a machine-learned potential, ±2 kJ/mol)

CC(=O)C1CCCCC1C=O + [H][H] (hydrogen) -> O=CC1CCCCC1C=O + C (methane): ΔH -19 kJ/mol
  broken: C-C in CC(=O)C1CCCCC1C=O 360, H-H in [H][H] (hydrogen) 435
  formed: C-H in O=CC1CCCCC1C=O 376, C-H in C (methane) 438